# Calculated enthalpies of isomers of C10H12ClFO2S (isolated molecules, 298.15 K, ±0.7 kcal/mol)

isomer: enthalpy above the lowest of these (kcal/mol)
CS(=O)(=O)CC[C@@H](Cl)c1ccc(F)cc1: 0.0
CS(=O)(=O)[C@@H](Cl)CCc1ccc(F)cc1: 2.8